Conformers (computed, isolated molecules, atoms numbered as in the SMILES, hydrogens last, machine-learned potential, ±0.4 kJ/mol):

**CS[C@@H](C)N1C[C@@H]([C@](N)(O)[C@@H]2CC[C@]3(Br)CCC[C@H]23)[C@H]1C(F)(F)F**

| conformer | shape | relative energy (kJ/mol) |
| --- | --- | --- |
| 1 | C1-S2-C3-C4 -60°; S2-C3-N5-C6 -177°; C6-C7-C8-N9 168°; C7-C8-N9-H35 -174°; C7-C8-O10-H37 28°; hydrogen bond O10-H···N5 2.21 Å | 0.00 |
| 2 | C1-S2-C3-C4 -57°; S2-C3-N5-C6 163°; C6-C7-C8-N9 171°; C7-C8-N9-H35 178°; C7-C8-O10-H37 54° | 0.32 |
| 3 | C1-S2-C3-C4 157°; S2-C3-N5-C6 62°; C6-C7-C8-N9 59°; C7-C8-N9-H35 -170°; C7-C8-O10-H37 77° | 0.94 |
| 4 | C1-S2-C3-C4 -59°; S2-C3-N5-C6 164°; C6-C7-C8-N9 167°; C7-C8-N9-H35 170°; C7-C8-O10-H37 166° | 4.46 |
| 5 | C1-S2-C3-C4 79°; S2-C3-N5-C6 170°; C6-C7-C8-N9 165°; C7-C8-N9-H35 -62°; C7-C8-O10-H37 58° | 4.99 |

**CS[C@@H](C)N1C[C@H]([C@@](N)(O)[C@@H]2CC[C@]3(Br)CCC[C@H]23)[C@H]1C(F)(F)F**

| conformer | shape | relative energy (kJ/mol) |
| --- | --- | --- |
| 1 | C1-S2-C3-C4 78°; S2-C3-N5-C6 60°; C6-C7-C8-N9 -52°; C7-C8-N9-H35 34°; C7-C8-O10-H37 -154° | 0.00 |
| 2 | C1-S2-C3-C4 172°; S2-C3-N5-C6 -76°; C6-C7-C8-N9 -169°; C7-C8-N9-H35 -61°; C7-C8-O10-H37 -170° | 3.34 |
| 3 | C1-S2-C3-C4 -64°; S2-C3-N5-C6 50°; C6-C7-C8-N9 -44°; C7-C8-N9-H35 -139°; C7-C8-O10-H37 -104°; hydrogen bond N9-H···N5 2.20 Å | 6.05 |
| 4 | C1-S2-C3-C4 -64°; S2-C3-N5-C6 50°; C6-C7-C8-N9 -155°; C7-C8-N9-H35 -173°; C7-C8-O10-H37 -58° | 11.76 |
| 5 | C1-S2-C3-C4 -63°; S2-C3-N5-C6 50°; C6-C7-C8-N9 -69°; C7-C8-N9-H35 44°; C7-C8-O10-H37 68° | 17.69 |

**CS[C@@H](C)N1C[C@H]([C@@](N)(O)[C@H]2CC[C@@]3(Br)CCC[C@H]23)[C@H]1C(F)(F)F**

| conformer | shape | relative energy (kJ/mol) |
| --- | --- | --- |
| 1 | C1-S2-C3-C4 171°; S2-C3-N5-C6 -76°; C6-C7-C8-N9 -171°; C7-C8-N9-H35 -69°; C7-C8-O10-H37 -169° | 0.00 |
| 2 | C1-S2-C3-C4 163°; S2-C3-N5-C6 84°; C6-C7-C8-N9 -179°; C7-C8-N9-H35 51°; C7-C8-O10-H37 163° | 4.10 |
| 3 | C1-S2-C3-C4 -59°; S2-C3-N5-C6 165°; C6-C7-C8-N9 -153°; C7-C8-N9-H35 -148°; C7-C8-O10-H37 -103° | 4.38 |
| 4 | C1-S2-C3-C4 97°; S2-C3-N5-C6 64°; C6-C7-C8-N9 -138°; C7-C8-N9-H35 -172°; C7-C8-O10-H37 -58° | 5.56 |
| 5 | C1-S2-C3-C4 172°; S2-C3-N5-C6 -73°; C6-C7-C8-N9 -56°; C7-C8-N9-H35 175°; C7-C8-O10-H37 -71° | 6.82 |

**CS(=O)(=O)[C@H]1CC[C@@H](C#N)CC1**

| conformer | shape | relative energy (kJ/mol) |
| --- | --- | --- |
| 1 | C1-S2-C5-C6 -64°; S2 on C5 equatorial; C9 on C8 axial | 0.00 |
| 2 | C1-S2-C5-C6 175°; S2 on C5 equatorial; C9 on C8 axial | 4.67 |
| 3 | C1-S2-C5-C6 68°; S2 on C5 axial; C9 on C8 equatorial | 8.74 |
| 4 | C1-S2-C5-C6 -59°; S2 on C5 axial; C9 on C8 equatorial | 19.34 |
| 5 | C1-S2-C5-C6 57° | 24.45 |

**C[C@@H](c1cccc(C=O)c1)c1nonc1[C@@H](C)CO**

| conformer | shape | relative energy (kJ/mol) |
| --- | --- | --- |
| 1 | C1-C2-C3-C4 72°; C6-C7-C8-O9 179°; C1-C2-C11-N12 -12°; N14-C15-C16-C17 -33°; C15-C16-C18-O19 60° | 0.00 |
| 2 | C1-C2-C3-C4 -109°; C6-C7-C8-O9 0°; C1-C2-C11-N12 -7°; N14-C15-C16-C17 -88°; C15-C16-C18-O19 56° | 0.22 |
| 3 | C1-C2-C3-C4 77°; C6-C7-C8-O9 0°; C1-C2-C11-N12 -7°; N14-C15-C16-C17 -31°; C15-C16-C18-O19 62° | 0.87 |
| 4 | C1-C2-C3-C4 -179°; C6-C7-C8-O9 -179°; C1-C2-C11-N12 113°; N14-C15-C16-C17 -73°; C15-C16-C18-O19 -69°; hydrogen bond O19-H···N14 2.16 Å | 3.10 |
| 5 | C1-C2-C3-C4 -172°; C6-C7-C8-O9 -178°; C1-C2-C11-N12 111°; N14-C15-C16-C17 -57°; C15-C16-C18-O19 56° | 6.05 |

**C[C@@H](c1cccc(C=O)c1)c1nonc1[C@H](C)CO**

| conformer | shape | relative energy (kJ/mol) |
| --- | --- | --- |
| 1 | C1-C2-C3-C4 70°; C6-C7-C8-O9 179°; C1-C2-C11-N12 -12°; N14-C15-C16-C17 53°; C15-C16-C18-O19 68°; hydrogen bond O19-H···N14 2.27 Å | 0.00 |
| 2 | C1-C2-C3-C4 -170°; C6-C7-C8-O9 -179°; C1-C2-C11-N12 107°; N14-C15-C16-C17 84°; C15-C16-C18-O19 69°; hydrogen bond O19-H···N14 2.13 Å | 0.16 |
| 3 | C1-C2-C3-C4 76°; C6-C7-C8-O9 180°; C1-C2-C11-N12 -11°; N14-C15-C16-C17 73°; C15-C16-C18-O19 68°; hydrogen bond O19-H···N14 2.15 Å | 0.25 |
| 4 | C1-C2-C3-C4 -103°; C6-C7-C8-O9 179°; C1-C2-C11-N12 3°; N14-C15-C16-C17 116°; C15-C16-C18-O19 -62°; hydrogen bond O19-H···N14 2.26 Å | 1.04 |
| 5 | C1-C2-C3-C4 9°; C6-C7-C8-O9 1°; C1-C2-C11-N12 106°; N14-C15-C16-C17 87°; C15-C16-C18-O19 -57° | 3.03 |